Tautomers, calculated (isolated molecules, 298.15 K, from a machine-learned potential, ±2 kJ/mol)

tautomer A,tautomer B,ΔH (A to B) (kJ/mol),ΔG (A to B) (kJ/mol),B at equilibrium (%)
Nc1ccc(C=CC2CC2)cc1,N=C1C=CC(=CCC2CC2)C=C1,76,77,<1
Nc1ccc(C=CC=O)cc1,N=C1C=CC(=CCC=O)C=C1,97,97,<1
Nc1ccc(C=CC=O)cc1,N=C1C=CC(C=CC=O)=CC1,114,112,<1
Nc1ccc(C=CC=O)cc1,N=C1C=CC(=CC=CO)C=C1,104,105,<1
Nc1ccc(C=CO)cc1,Nc1ccc(CC=O)cc1,-23,-26,>99